Computed geometry of C#Cc1ccc2nc(S)[nH]c2c1, C9H6N2S (isolated molecules, Å, at the energy minimum)

Rotational constants (GHz): 3.116, 0.405, 0.359

18
C#Cc1ccc2nc(S)[nH]c2c1
C -0.3790 -0.0811 0.7051
N -0.1826 -2.3671 0.7645
C -0.2328 1.2043 0.2072
C -0.8029 -1.9312 1.8267
H 1.4069 0.3407 -2.6468
C 0.7620 3.7296 -2.0631
H -0.5997 2.0773 0.7269
H -1.4078 -0.0423 2.5849
C 0.7506 -1.0813 -1.1886
C 0.6082 2.6306 -1.5869
C 0.4225 1.3310 -1.0184
N -0.9576 -0.5707 1.8607
H 0.9019 4.6952 -2.4808
S -1.4124 -2.9142 3.1335
C 0.9052 0.1944 -1.7016
H 1.1228 -1.9482 -1.7141
H -1.0032 -4.0475 2.5554
C 0.0978 -1.2196 0.0353